**Computed reaction enthalpies from bond strengths (isolated molecules, 298.15 K, bond dissociation enthalpies in kJ/mol, ±2 kJ/mol)**

C#Cc1cnc(Br)nc1 + hydrogen chloride, Cl -> C#Cc1cnc(Br)nc1Cl + hydrogen, [H][H]
Broken: C-H in C#Cc1cnc(Br)nc1 453.8, Cl-H in hydrogen chloride, Cl 431.1
Formed: C-Cl in C#Cc1cnc(Br)nc1Cl 386.9, H-H in hydrogen, [H][H] 435.4
ΔH = 884.9 - 822.3 = 62.6 kJ/mol

C#Cc1cnc(C#N)nc1 + hydrogen, [H][H] -> N#Cc1ncccn1 + acetylene, C#C
Broken: C-C in C#Cc1cnc(C#N)nc1 589.8, H-H in hydrogen, [H][H] 435.4
Formed: C-H in N#Cc1ncccn1 481.7, C-H in acetylene, C#C 557.2
ΔH = 1025.2 - 1038.9 = -13.7 kJ/mol

C#Cc1cnc(C)nc1 + hydrogen, [H][H] -> methane, C + C#Cc1cncnc1
Broken: C-C in C#Cc1cnc(C)nc1 432.9, H-H in hydrogen, [H][H] 435.4
Formed: C-H in methane, C 438.0, C-H in C#Cc1cncnc1 458.0
ΔH = 868.3 - 896.0 = -27.7 kJ/mol

C#Cc1cnc(CC)nc1 + hydrogen, [H][H] -> acetylene, C#C + CCc1ncccn1
Broken: C-C in C#Cc1cnc(CC)nc1 590.0, H-H in hydrogen, [H][H] 435.4
Formed: C-H in acetylene, C#C 557.2, C-H in CCc1ncccn1 479.2
ΔH = 1025.4 - 1036.4 = -11.0 kJ/mol

C#Cc1cnc(CO)nc1 + methane, C -> methanol, CO + C#Cc1cnc(C)nc1
Broken: O-C in C#Cc1cnc(CO)nc1 353.2, C-H in methane, C 438.0
Formed: O-C in methanol, CO 384.1, C-H in C#Cc1cnc(C)nc1 382.5
ΔH = 791.2 - 766.6 = 24.6 kJ/mol